# Calculated acidities (isolated molecules, 298.15 K, machine-learned potential, ±2 kJ/mol)

## CC(=O)N=Cc1ccc(C#N)cc1

ion formed	atom	deprotonation enthalpy (kJ/mol)
[CH2-]C(=O)N=Cc1ccc(C#N)cc1	C	1470.2

## COc1ccc(CNOC(C)=O)cc1

ion formed	atom	deprotonation enthalpy (kJ/mol)
[CH2-]C(=O)ONCc1ccc(OC)cc1	C	1523.4
COc1ccc(C[N-]OC(C)=O)cc1	N	1544.0